## Reaction energies (calculated, isolated molecules, 298.15 K, machine-learned potential, ±0.03 eV)

reaction	type	ΔH (eV)	ΔG (eV)
CSc1ccccc1C(F)(F)F + chlorine, ClCl → CSc1cc(Cl)ccc1C(F)(F)F + hydrogen chloride, Cl	chlorination of the aromatic ring	-1.245	-1.223